# Calculated isomers (isolated molecules, 298.15 K)

## C8H18OSi (±0.8 kJ/mol)

isomer	relative enthalpy (kJ/mol)
CO[C@H]1CC[C@H]1[Si](C)(C)C	0.0
CO[C@H]1CC[C@@H]1[Si](C)(C)C	3.7

## C14H22N2O2S4 (±4 kJ/mol)

isomer	relative enthalpy (kJ/mol)
C#C[C@H]1CCS[C@H]1S[C@@H]1CCCS[C@]2(S(N)(=O)=O)CNC[C@H]12	114.3
C=C[C@]1(S(C)(=O)=O)[C@@H](Sc2nsc(SC)n2)C[C@@H]1C(C)(C)C	45.9
CO[C@H]1CCS[C@@H](OCCS[C@@H]2CCSc3[nH]cnc3C2)S1	0.0

## C7H13NO (±0.8 kJ/mol)

isomer	relative enthalpy (kJ/mol)
CO/N=C/C=C\C(C)C	6.0
CO/N=C\C=C/C(C)C	9.9
CO/N=C\C=C\C(C)C	2.9
CO/N=C/C=C/C(C)C	0.0

## C5H5N (±0.7 kJ/mol)

isomer	relative enthalpy (kJ/mol)
C=C/C=C\C#N	0.0
C=C/C=C/C#N	1.0

## C5H9NO3 (±0.8 kJ/mol)

isomer	relative enthalpy (kJ/mol)
C/N=C(\CC(=O)O)OC	0.0
C/N=C(/CC(=O)O)OC	2.0

## C14H20F3NO3S3 (±1.4 kJ/mol)

isomer	relative enthalpy (kJ/mol)
C#C[C@H]1CSSC[C@@H]([C@H](OC2CCCC2)S(=O)(=O)NC(F)(F)F)C1	4.3
C#C[C@H]1CSSC[C@H]([C@H](OC2CCCC2)S(=O)(=O)NC(F)(F)F)C1	20.5
C#C[C@H]1CSSC[C@@H]([C@@H](OC2CCCC2)S(=O)(=O)NC(F)(F)F)C1	0.0
C#C[C@H]1CSSC[C@H]([C@@H](OC2CCCC2)S(=O)(=O)NC(F)(F)F)C1	4.0

## C11H13NO2 (±1 kJ/mol)

isomer	relative enthalpy (kJ/mol)
NC[C@H](C=O)/C=C/Oc1ccccc1	5.2
NC[C@H](C=O)/C=C\Oc1ccccc1	0.0

## C11H9F3N4O4S (±4 kJ/mol)

isomer	relative enthalpy (kJ/mol)
O=S(=O)(c1ccncn1)[C@H]1Cc2nonc2[C@H](OC(F)(F)F)C1	64.8
C[C@H](Oc1cnnc(S(=O)(=O)c2ccncc2)n1)OC(F)(F)F	0.0